Deprotonation enthalpies of O=[N+]([O-])COc1cccc(C(F)(F)F)c1 (calculated, gas phase, 298.15 K, ±0.03 eV)

| ion formed | atom | deprotonation enthalpy (eV) |
| --- | --- | --- |
| O=[N+]([O-])[CH-]Oc1cccc(C(F)(F)F)c1 | C | 14.900 |